## (BPO4)2 clusters (±0.05 eV), calculated

| isomer | shape | neighbours per atom | relative energy (eV) |
| --- | --- | --- | --- |
| A | long | 2.2 | 0.0 |
| B | flattened | 2.0 | 1.5 |
| C | flattened | 2.2 | 1.6 |
| D | long | 2.0 | 1.7 |
| E | long | 2.0 | 1.7 |
| F | long | 2.0 | 1.8 |

Isomer A (Å):
12
B2P2O8
B      -0.923      2.671     -1.703
B       0.142      0.559     -1.111
O      -1.512      3.711     -1.537
P       1.307     -1.662     -0.658
O       2.013     -2.766     -1.234
O       1.915     -0.780      0.568
O      -0.108      0.626      0.248
O      -0.022     -1.858      0.262
O       0.823     -0.513     -1.650
O      -0.272      1.538     -1.943
P       0.414     -0.575      1.162
O       0.144     -0.489      2.564

Neighbours:
B: 1 with 2 O, 1 with 3 O
O: 2 with 1 P, 2 with 2 P, 2 with 1 B and 1 P, 1 with 1 B, 1 with 2 B
P: 2 with 4 O

Isomer B (Å):
B 0.438 2.554 -2.251
B 1.059 0.574 -0.988
O -0.228 3.261 -2.967
P 0.889 -1.339 -0.249
O 1.374 -2.663 -0.506
O 1.861 -0.076 -0.040
O -0.589 1.165 0.905
O -0.109 -1.312 1.024
O 0.160 -0.439 -1.364
O 1.212 1.811 -1.467
P -0.868 -0.065 1.624
O -1.682 -0.402 2.762

Neighbours:
B: 1 with 2 O, 1 with 3 O
O: 3 with 1 P, 2 with 1 B and 1 P, 1 with 1 B, 1 with 2 P, 1 with 2 B
P: 1 with 4 O, 1 with 3 O

Isomer C (Å):
atom,x,y,z
B,0.030,2.767,-2.040
B,0.582,0.758,-0.734
O,-0.659,3.534,-2.674
P,0.959,-1.287,-0.624
O,1.508,-2.563,-0.971
O,1.737,0.000,-0.185
O,-0.406,0.976,0.523
O,-0.038,-1.485,0.790
O,-0.013,-0.400,-1.473
O,0.807,1.963,-1.345
P,-0.728,-0.237,1.338
O,-1.568,-0.285,2.498

Neighbours:
B: 1 with 2 O, 1 with 4 O
O: 3 with 1 B and 1 P, 2 with 1 P, 1 with 1 B, 1 with 2 P, 1 with 2 B
P: 1 with 4 O, 1 with 3 O

---

## (CsI)3 clusters (±0.05 eV)

| isomer | shape | neighbours per atom | relative energy (eV) |
| --- | --- | --- | --- |
| A | long | 2.7 | 0.0 |
| B | flat | 2.3 | 0.1 |
| C | flat | 2.0 | 0.2 |
| D | flattened | 2.0 | 0.2 |

Isomer A (Å):
I (0.42, 0.33, 2.10); Cs (-2.54, 0.03, 0.23); I (4.81, 1.05, -0.85); I (-0.26, 0.46, -2.42); Cs (1.79, 2.81, -0.35); Cs (2.36, -1.47, -0.56)

Neighbours:
Cs: 2 with 3 I, 1 with 2 I
I: 2 with 3 Cs, 1 with 2 Cs

Isomer B (Å):
6
Cs3I3
I       4.344     -3.072      0.802
I       0.139     -0.431     -0.601
Cs      0.991     -3.045      1.695
Cs     -0.296      2.120     -3.074
I       3.060      2.267     -3.948
Cs      3.817     -0.406     -1.605

Neighbours:
Cs: 2 with 2 I, 1 with 3 I
I: 2 with 2 Cs, 1 with 3 Cs

Isomer C (Å):
6
Cs3I3
Cs      3.498     -0.010      0.008
I       1.793      3.087     -0.005
Cs     -1.744      3.019      0.024
I      -3.585     -0.001      0.011
Cs     -1.733     -3.014      0.001
I       1.803     -3.113      0.026

Neighbours:
Cs: 3 with 2 I
I: 3 with 2 Cs

---

## (KBr)4 clusters (machine-learned potential, ±0.5 kcal/mol)

isomer	shape	neighbours per atom	relative energy (kcal/mol)
A	round	3.0	0
B	flat	2.5	19
C	long	2.8	20

Isomer A (Å):
K 3.089 3.150 2.668
Br 0.944 3.330 4.919
Br 1.057 3.800 0.396
K -1.118 3.765 2.626
Br 2.790 0.065 2.353
K 0.488 0.286 4.440
K 0.614 0.723 0.223
Br -1.720 0.727 2.287

Neighbours:
Br: 4 with 3 K
K: 4 with 3 Br

Isomer B (Å):
8
K4Br4
K       1.344      1.577     -0.257
Br      1.961      4.577     -0.196
K      -0.969      5.014      0.020
Br     -1.803      2.092     -0.003
K      -2.190     -1.000      0.051
Br     -2.766     -4.006      0.166
K       0.163     -4.438     -0.071
Br      0.957     -1.511     -0.228

Neighbours:
Br: 2 with 2 K, 2 with 3 K
K: 2 with 3 Br, 2 with 2 Br

Isomer C (Å):
K -2.354 -1.687 2.934
Br 1.018 -0.481 -2.490
K 2.137 1.072 0.021
K -0.496 -2.550 -0.776
Br 1.125 3.815 -0.689
Br -2.078 -4.146 1.300
K -0.930 1.890 -1.751
Br -0.831 0.135 1.016

Neighbours:
Br: 2 with 2 K, 1 with 3 K, 1 with 4 K
K: 3 with 3 Br, 1 with 2 Br

---

## (SiGe)4 clusters (from a machine-learned potential, ±0.5 kcal/mol)

| isomer | shape | neighbours per atom | relative energy (kcal/mol) |
| --- | --- | --- | --- |
| A | compact | 3.5 | 0 |
| B | compact | 3.5 | 1 |
| C | compact | 3.5 | 1 |
| D | compact | 4.2 | 7 |
| E | compact | 3.8 | 8 |
| F | compact | 3.5 | 9 |

Isomer A (Å):
Ge (2.80, -0.61, -0.29); Si (0.74, 0.12, -1.12); Si (-1.44, -0.85, -1.05); Ge (1.47, 1.07, 1.18); Ge (0.65, -1.76, 0.64); Ge (-0.86, 1.95, -0.71); Si (-0.82, 0.16, 1.14); Si (-2.84, 0.67, 0.22)

Neighbours:
Ge: 2 with 1 Ge and 2 Si, 1 with 2 Ge and 1 Si, 1 with 3 Si
Si: 1 with 4 Ge and 1 Si, 1 with 3 Si, 1 with 3 Ge and 2 Si, 1 with 1 Ge and 2 Si

Isomer B (Å):
8
Ge4Si4
Ge      0.476      2.581      0.369
Ge     -0.613      2.585     -2.003
Ge      2.192     -0.018      0.387
Ge     -0.237     -1.491     -0.500
Si      0.591      0.680     -1.363
Si     -1.743      0.910     -0.513
Si      0.786     -1.563      1.811
Si     -0.215      0.396      1.248

Neighbours:
Ge: 2 with 1 Ge and 2 Si, 2 with 3 Si
Si: 1 with 4 Ge and 1 Si, 1 with 1 Ge and 2 Si, 1 with 2 Ge and 1 Si, 1 with 3 Ge and 2 Si

Isomer C (Å):
atom,x,y,z
Si,1.281,-1.221,-0.921
Si,-0.891,-0.756,-0.042
Ge,0.746,-0.950,1.932
Si,1.251,0.909,0.402
Ge,2.219,0.970,-1.726
Ge,-0.384,1.103,-1.572
Si,-0.922,1.369,1.288
Ge,-1.856,-0.828,2.086

Neighbours:
Ge: 4 with 1 Ge and 2 Si
Si: 2 with 1 Ge and 2 Si, 2 with 3 Ge and 2 Si